Calculated forces (±9 kJ/mol/nm), one bond to hydrogen stretched or pressed. Atoms in the order of the SMILES, hydrogens last

molecule,bond,relaxed length (nm),length (nm),"force on H, away from its neighbour (kJ/mol/nm)",energy above the relaxed shape (kJ/mol)
CS[C@H](Br)CCc1ccncc1,C9–H22,0.1082,0.0953,6433,36.9
CC(C)[C@H]1C[C@H]1/C=C/[SiH3],C2–H13,0.1092,0.1203,-2448,14.9
CP(C)[C@](O)(C#N)CCC#N,C3–H16,0.1090,0.1309,-3780,50.8
Nc1ccc([C@H](Br)CB(O)O)cc1,N1–H15,0.1007,0.1107,-3232,18.2
[SiH3]c1ccc([C@H]2CO2)s1,C4–H14,0.1079,0.0949,6538,37.2
N#CCC(=C=O)CCO,C8–H14,0.1094,0.0962,5985,34.3
CC#CC[C@H](CN)c1ccc([N+](=O)[O-])cc1,C1–H19,0.1088,0.1414,-4305,95.4